Enthalpies of homolysis, calculated (gas phase, 298.15 K, some bonds left out, ±0.6 kcal/mol)

CC(C)CP(C)c1cccnc1

| bond | radicals formed | enthalpy of homolysis (kcal/mol) |
| --- | --- | --- |
| C-H | CC(C)CP(C)c1c[c]cnc1 + hydrogen atom ([H]) | 112.6 |
| C-H | CC(C)CP(C)c1[c]ccnc1 + hydrogen atom ([H]) | 110.6 |
| C-H | CC(C)CP(C)c1cc[c]nc1 + hydrogen atom ([H]) | 107.1 |
| C-H | CC(C)CP(C)c1[c]nccc1 + hydrogen atom ([H]) | 105.9 |
| C-H | [CH2]P(CC(C)C)c1cccnc1 + hydrogen atom ([H]) | 96.9 |
| C-H | C[C](C)CP(C)c1cccnc1 + hydrogen atom ([H]) | 94.9 |
| C-H | CC(C)[CH]P(C)c1cccnc1 + hydrogen atom ([H]) | 94.8 |
| C-C | methyl radical ([CH3]) + C[CH]CP(C)c1cccnc1 | 86.9 |
| C-P | C[P]CC(C)C + [c]1cccnc1 | 86.0 |
| C-C | isopropyl radical (C[CH]C) + [CH2]P(C)c1cccnc1 | 82.7 |
| C-P | CC(C)C[P]c1cccnc1 + methyl radical ([CH3]) | 71.0 |
| C-P | [CH2]C(C)C + C[P]c1cccnc1 | 69.4 |

CC(C)Cc1ncn[nH]1

| bond | radicals formed | enthalpy of homolysis (kcal/mol) |
| --- | --- | --- |
| C-H | CC(C)Cc1n[c]n[nH]1 + hydrogen atom ([H]) | 118.4 |
| C-C | [CH2]C(C)C + [c]1ncn[nH]1 | 112.4 |
| N-H | CC(C)CC1=NC=N[N]1 + hydrogen atom ([H]) | 106.1 |
| C-H | [CH2]C(C)Cc1ncn[nH]1 + hydrogen atom ([H]) | 101.9 |
| C-H | C[C](C)Cc1ncn[nH]1 + hydrogen atom ([H]) | 97.3 |
| C-H | CC(C)[CH]c1ncn[nH]1 + hydrogen atom ([H]) | 90.3 |
| C-C | methyl radical ([CH3]) + C[CH]Cc1ncn[nH]1 | 89.2 |
| C-C | isopropyl radical (C[CH]C) + [CH2]c1ncn[nH]1 | 79.2 |

CC(C)N(C(=O)CNN)C1CNC(N)C(F)(S(C)(=O)=O)C1

| bond | radicals formed | enthalpy of homolysis (kcal/mol) |
| --- | --- | --- |
| C-F | CC(C)N(C(=O)CNN)C1CNC(N)[C](S(C)(=O)=O)C1 + fluorine atom ([F]) | 109.7 |
| C-H | [CH2]S(=O)(=O)C1(F)CC(N(C(=O)CNN)C(C)C)CNC1N + hydrogen atom ([H]) | 106.2 |
| C-H | [CH2]C(C)N(C(=O)CNN)C1CNC(N)C(F)(S(C)(=O)=O)C1 + hydrogen atom ([H]) | 103.1 |
| N-H | CC(C)N(C(=O)CNN)C1CNC([NH])C(F)(S(C)(=O)=O)C1 + hydrogen atom ([H]) | 102.6 |
| N-H | CC(C)N(C(=O)CNN)C1C[N]C(N)C(F)(S(C)(=O)=O)C1 + hydrogen atom ([H]) | 98.8 |
| C-H | CC(C)N([C]1CNC(N)C(F)(S(C)(=O)=O)C1)C(=O)CNN + hydrogen atom ([H]) | 98.5 |
| C-H | CC(C)N(C(=O)CNN)C1[CH]C(F)(S(C)(=O)=O)C(N)NC1 + hydrogen atom ([H]) | 98.2 |
| C-H | CC(C)N(C(=O)CNN)C1[CH]NC(N)C(F)(S(C)(=O)=O)C1 + hydrogen atom ([H]) | 97.1 |
| C-H | C[C](C)N(C(=O)CNN)C1CNC(N)C(F)(S(C)(=O)=O)C1 + hydrogen atom ([H]) | 96.5 |
| C-N | isopropyl radical (C[CH]C) + CS(=O)(=O)C1(F)CC([N]C(=O)CNN)CNC1N | 91.0 |
| C-N | CC(C)[N]C1CNC(N)C(F)(S(C)(=O)=O)C1 + NNC[C]=O | 90.1 |
| C-N | CC(C)[N]C(=O)CNN + CS(=O)(=O)C1(F)C[CH]CNC1N | 88.3 |
| C-C | methyl radical ([CH3]) + C[CH]N(C(=O)CNN)C1CNC(N)C(F)(S(C)(=O)=O)C1 | 85.3 |
| C-H | CC(C)N(C(=O)[CH]NN)C1CNC(N)C(F)(S(C)(=O)=O)C1 + hydrogen atom ([H]) | 82.4 |
| N-H | CC(C)N(C(=O)CN[NH])C1CNC(N)C(F)(S(C)(=O)=O)C1 + hydrogen atom ([H]) | 80.6 |
| N-H | CC(C)N(C(=O)C[N]N)C1CNC(N)C(F)(S(C)(=O)=O)C1 + hydrogen atom ([H]) | 80.0 |
| C-C | CC(C)N([C]=O)C1CNC(N)C(F)(S(C)(=O)=O)C1 + [CH2]NN | 77.2 |
| C-S | CC(C)N(C(=O)CNN)C1CNC(N)C(F)([S](=O)=O)C1 + methyl radical ([CH3]) | 73.3 |
| C-S | CC(C)N(C(=O)CNN)C1CNC(N)[C](F)C1 + C[S](=O)=O | 69.7 |
| C-N | [CH2]C(=O)N(C(C)C)C1CNC(N)C(F)(S(C)(=O)=O)C1 + [NH]N | 65.9 |
| N-N | CC(C)N(C(=O)C[NH])C1CNC(N)C(F)(S(C)(=O)=O)C1 + amino radical ([NH2]) | 63.9 |

CC(C)N(C(=O)Nc1c[nH]cc1[Si](C)(C)C)c1cccnc1

| bond | radicals formed | enthalpy of homolysis (kcal/mol) |
| --- | --- | --- |
| C-H | CC(C)N(C(=O)Nc1[c][nH]cc1[Si](C)(C)C)c1cccnc1 + hydrogen atom ([H]) | 120.0 |
| C-H | CC(C)N(C(=O)Nc1c[nH][c]c1[Si](C)(C)C)c1cccnc1 + hydrogen atom ([H]) | 118.7 |
| C-Si | CC(C)N(C(=O)Nc1[c]c[nH]c1)c1cccnc1 + C[Si](C)C | 115.3 |
| C-N | CC(C)N(C([NH])=O)c1cccnc1 + C[Si](C)(C)c1[c]c[nH]c1 | 113.8 |
| C-H | CC(C)N(C(=O)Nc1c[nH]cc1[Si](C)(C)C)c1[c]ccnc1 + hydrogen atom ([H]) | 113.3 |
| C-H | CC(C)N(C(=O)Nc1c[nH]cc1[Si](C)(C)C)c1c[c]cnc1 + hydrogen atom ([H]) | 112.7 |
| C-H | CC(C)N(C(=O)Nc1c[nH]cc1[Si](C)(C)C)c1cc[c]nc1 + hydrogen atom ([H]) | 107.8 |
| C-H | CC(C)N(C(=O)Nc1c[nH]cc1[Si](C)(C)C)c1[c]nccc1 + hydrogen atom ([H]) | 107.3 |
| C-H | [CH2]C(C)N(C(=O)Nc1c[nH]cc1[Si](C)(C)C)c1cccnc1 + hydrogen atom ([H]) | 102.1 |
| C-H | [CH2][Si](C)(C)c1c[nH]cc1NC(=O)N(c1cccnc1)C(C)C + hydrogen atom ([H]) | 100.1 |
| C-N | CC(C)[N]C(=O)Nc1c[nH]cc1[Si](C)(C)C + [c]1cccnc1 | 97.3 |
| C-H | C[C](C)N(C(=O)Nc1c[nH]cc1[Si](C)(C)C)c1cccnc1 + hydrogen atom ([H]) | 94.9 |
| C-Si | CC(C)N(C(=O)Nc1c[nH]cc1[Si](C)C)c1cccnc1 + methyl radical ([CH3]) | 91.9 |
| N-H | CC(C)N(C(=O)NC1=C[N]C=C1[Si](C)(C)C)c1cccnc1 + hydrogen atom ([H]) | 89.4 |
| N-H | CC(C)N(C(=O)[N]c1c[nH]cc1[Si](C)(C)C)c1cccnc1 + hydrogen atom ([H]) | 85.7 |
| C-C | methyl radical ([CH3]) + C[CH]N(C(=O)Nc1c[nH]cc1[Si](C)(C)C)c1cccnc1 | 83.7 |
| C-N | CC(C)[N]c1cccnc1 + C[Si](C)(C)c1c[nH]cc1N[C]=O | 80.7 |
| C-N | CC(C)N([C]=O)c1cccnc1 + C[Si](C)(C)c1c[nH]cc1[NH] | 80.0 |
| C-N | isopropyl radical (C[CH]C) + C[Si](C)(C)c1c[nH]cc1NC(=O)[N]c1cccnc1 | 73.8 |